Acidities (computed, isolated molecules, 298.15 K, ±0.4 kcal/mol)

**CP(C)CC(=O)OO**

ion formed	atom	deprotonation enthalpy (kcal/mol)
CP(C)[CH-]C(=O)OO	C	347.9
CP(C)CC(=O)O[O-]	O	350.2

**CS(=O)CC(=O)OO**

ion formed	atom	deprotonation enthalpy (kcal/mol)
CS(=O)[CH-]C(=O)OO	C	338.6
CS(=O)CC(=O)O[O-]	O	342.8
[CH2-]S(=O)CC(=O)OO	C	364.0

**CSCC(=O)OO**

ion formed	atom	deprotonation enthalpy (kcal/mol)
CS[CH-]C(=O)OO	C	348.0
CSCC(=O)O[O-]	O	349.8

**N#CCC(=O)OO**

ion formed	atom	deprotonation enthalpy (kcal/mol)
N#C[CH-]C(=O)OO	C	327.8
N#CCC(=O)O[O-]	O	338.2

**N#CCCC(=O)OO**

ion formed	atom	deprotonation enthalpy (kcal/mol)
N#CCCC(=O)O[O-]	O	342.5
N#CC[CH-]C(=O)OO	C	346.0
N#C[CH-]CC(=O)OO	C	361.0

**NCC(=O)OO**

ion formed	atom	deprotonation enthalpy (kcal/mol)
NCC(=O)O[O-]	O	349.8
N[CH-]C(=O)OO	C	359.6

**NCCC(=O)OO**

ion formed	atom	deprotonation enthalpy (kcal/mol)
NCCC(=O)O[O-]	O	351.6
NC[CH-]C(=O)OO	C	356.0
[NH-]CCC(=O)OO	N	383.9

**O=C(CBr)OO**

ion formed	atom	deprotonation enthalpy (kcal/mol)
O=C(CBr)O[O-]	O	343.8
O=C([CH-]Br)OO	C	348.4